Calculated bonds broken and formed (isolated molecules, 298.15 K, bond dissociation enthalpies in kcal/mol, from a machine-learned potential, ±0.5 kcal/mol)

Nc1cccn1C=O + [H][H] → O=Cn1cccc1 + N; broken C-N in Nc1cccn1C=O 110.8, H-H in [H][H] 104.1; formed C-H in O=Cn1cccc1 120.6, N-H in N 107.2; ΔH 214.9 - 227.8 = -12.9 kcal/mol